Vibrations, calculated (gas phase, harmonic):

O=C(Oc1ccccc1)n1cnnn1, C8H6N4O2

Frequencies (harmonic, cm-1): 24, 46, 72, 90, 171, 182, 269, 334, 396, 416, 488, 518, 600, 622, 642, 698, 717, 757, 771, 829, 840, 868, 895, 931, 943, 984, 1002, 1007, 1021, 1045, 1088, 1098, 1142, 1175, 1187, 1221, 1228, 1276, 1326, 1350, 1354, 1454, 1493, 1518, 1531, 1643, 1653, 1838, 3192, 3201, 3210, 3218, 3223, 3302
Zero-point energy: 371.4 kJ/mol
Entropy at 298.15 K (vibrations below 60 cm^-1 counted as 60): 438.0 J/(mol K)
Rotational constants (GHz): 2.574, 0.340, 0.316

CC(=O)C/C=C/C=N\C(F)(F)F, C7H8F3NO

Frequencies (harmonic, cm-1): 26, 36, 52, 83, 113, 118, 157, 212, 274, 289, 350, 403, 462, 472, 498, 531, 595, 617, 649, 749, 782, 840, 858, 877, 967, 977, 1007, 1045, 1109, 1156, 1185, 1188, 1211, 1236, 1272, 1301, 1341, 1366, 1401, 1432, 1452, 1474, 1486, 1674, 1707, 1781, 3015, 3044, 3085, 3115, 3125, 3167, 3172, 3206
Zero-point energy: 381.3 kJ/mol
Entropy at 298.15 K (vibrations below 60 cm^-1 counted as 60): 469.2 J/(mol K)
Rotational constants (GHz): 2.671, 0.309, 0.299

CC(=O)C/C=C\C=N/C(F)(F)F, C7H8F3NO

Frequencies (harmonic, cm-1): 16, 28, 50, 71, 108, 113, 157, 205, 269, 326, 373, 406, 452, 483, 504, 552, 598, 626, 643, 742, 764, 845, 852, 873, 956, 975, 1012, 1032, 1055, 1149, 1192, 1195, 1214, 1233, 1268, 1292, 1346, 1399, 1414, 1442, 1464, 1474, 1487, 1660, 1699, 1786, 3017, 3044, 3093, 3115, 3146, 3168, 3185, 3222
Zero-point energy: 381.5 kJ/mol
Entropy at 298.15 K (vibrations below 60 cm^-1 counted as 60): 469.8 J/(mol K)
Rotational constants (GHz): 2.976, 0.305, 0.294

CC(=O)C/C=C\C=N\C(F)(F)F, C7H8F3NO

Frequencies (harmonic, cm-1): 15, 34, 61, 70, 104, 109, 176, 189, 221, 372, 387, 413, 427, 451, 488, 586, 598, 617, 655, 704, 764, 847, 867, 935, 957, 1009, 1019, 1033, 1063, 1091, 1188, 1213, 1221, 1232, 1242, 1278, 1345, 1399, 1411, 1421, 1462, 1474, 1486, 1660, 1710, 1780, 3035, 3045, 3068, 3108, 3116, 3166, 3176, 3194
Zero-point energy: 381.0 kJ/mol
Entropy at 298.15 K (vibrations below 60 cm^-1 counted as 60): 471.5 J/(mol K)
Rotational constants (GHz): 1.778, 0.391, 0.341

COC(=O)[C@]12NCC[C@]1(NO)CC[C@H]2C(C)=O, C11H18N2O4

Frequencies (harmonic, cm-1): 50, 73, 96, 128, 131, 161, 169, 176, 186, 208, 227, 255, 282, 294, 322, 324, 351, 367, 378, 407, 462, 491, 529, 555, 568, 596, 676, 714, 735, 771, 785, 794, 804, 827, 856, 877, 912, 935, 951, 968, 986, 999, 1016, 1018, 1034, 1046, 1074, 1080, 1134, 1174, 1185, 1186, 1205, 1219, 1222, 1230, 1244, 1254, 1273, 1294, 1306, 1310, 1319, 1344, 1359, 1369, 1392, 1411, 1436, 1474, 1478, 1481, 1485, 1496, 1497, 1507, 1509, 1513, 1532, 1723, 1780, 3049, 3061, 3064, 3067, 3067, 3078, 3085, 3126, 3126, 3129, 3143, 3146, 3152, 3162, 3179, 3492, 3580, 3681
Zero-point energy: 779.8 kJ/mol
Entropy at 298.15 K (vibrations below 60 cm^-1 counted as 60): 524.5 J/(mol K)
Rotational constants (GHz): 0.714, 0.469, 0.391

COC(=O)[C@]12NCC[C@]1(NO)CC[C@@H]2C(C)=O, C11H18N2O4

Frequencies (harmonic, cm-1): 43, 59, 106, 108, 114, 121, 133, 169, 178, 197, 207, 246, 263, 285, 299, 316, 330, 351, 371, 389, 411, 438, 504, 548, 577, 609, 640, 685, 699, 752, 786, 810, 828, 860, 878, 898, 926, 946, 964, 975, 984, 997, 1014, 1036, 1049, 1071, 1080, 1097, 1132, 1174, 1185, 1188, 1204, 1217, 1221, 1229, 1247, 1257, 1278, 1284, 1294, 1305, 1319, 1332, 1361, 1364, 1379, 1401, 1427, 1470, 1474, 1476, 1484, 1486, 1495, 1504, 1507, 1509, 1532, 1756, 1773, 3045, 3051, 3064, 3064, 3065, 3076, 3089, 3097, 3116, 3126, 3142, 3143, 3149, 3162, 3179, 3502, 3570, 3841
Zero-point energy: 778.1 kJ/mol
Entropy at 298.15 K (vibrations below 60 cm^-1 counted as 60): 538.5 J/(mol K)
Rotational constants (GHz): 0.640, 0.492, 0.361